## Reaction energies (calculated, isolated molecules, 298.15 K, from a machine-learned potential, ±0.6 kcal/mol)

reaction	ΔH (kcal/mol)	ΔG (kcal/mol)	log10 K
C=CC(O)(O)CCF + hydrogen bromide, Br → OC(O)(CCF)CCBr	-16.9	-6.2	4.6
C=CC(O)(O)CCF + water, O → CC(O)C(O)(O)CCF	-15.9	-4.3	3.1
C=CC(O)(O)CCF + hydrogen bromide, Br → CC(Br)C(O)(O)CCF	-19.5	-8.5	6.2
C=CC(O)(O)CCF + hydrogen, [H][H] → CCC(O)(O)CCF	-31.5	-22.9	16.8
C=CC(O)(O)CCF + hydrogen chloride, Cl → CC(Cl)C(O)(O)CCF	-17.0	-6.3	4.6
C=CC(O)(O)CCF + bromine, BrBr → OC(O)(CCF)C(Br)CBr	-27.8	-15.9	11.6
C=CC(O)(O)CCF + chlorine, ClCl → C=CC(O)(O)CC(F)Cl + hydrogen chloride, Cl	-30.3	-29.8	21.8
C=CC(O)(O)CCF → C=CC(O)=CCF + water, O	13.0	1.2	-0.9
C=CC(O)(O)CCl + bromine, BrBr → OC(O)(CCl)C(Br)CBr	-26.8	-15.1	11.0
C=CC(O)(O)CCl + methane, C → C=CC(C)(O)O + chloromethane, CCl	3.7	2.2	-1.6
C=CC(O)(O)CCl + hydrogen bromide, Br → OC(O)(CCl)CCBr	-18.0	-7.7	5.6
C=CC(O)(O)CCl + methane, C → propene, C=CC + OC(O)CCl	6.3	3.9	-2.9
C=CC(O)(O)CCl + water, O → CC(O)C(O)(O)CCl	-15.5	-3.9	2.8
C=CC(O)(O)CCl + hydrogen chloride, Cl → OC(O)(CCl)CCCl	-15.9	-4.9	3.6
C=CC(O)(O)CCl + hydrogen chloride, Cl → CC(Cl)C(O)(O)CCl	-17.1	-6.1	4.5
C=CC(O)(O)CCl + hydrogen bromide, Br → CC(Br)C(O)(O)CCl	-18.6	-7.5	5.5
CC#CC(O)(O)CSC + chlorine, ClCl → CSCC(O)(O)C#CCCl + hydrogen chloride, Cl	-23.5	-22.5	16.5
CC#CC(O)(O)CSC + methane, C → C#CC(O)(O)CSC + ethane, CC	7.7	7.9	-5.8
CC#CC(O)(O)CSC + hydrogen, [H][H] → CC=CC(O)(O)CSC	-42.6	-32.8	24.0
CC#CC(O)(O)CSC + hydrogen peroxide, OO → CC#CC(O)(O)CS(C)=O + water, O	-52.5	-50.6	37.1
CC#CC(O)(O)CSC + methane, C → CC#CC + CSCC(O)O	2.1	0.9	-0.7
CC#CC(O)(O)CSC → CC#CC(O)=CSC + water, O	12.9	0.7	-0.5
CC#CC(O)(O)CSC + chlorine, ClCl → CC#CC(O)(O)CSCCl + hydrogen chloride, Cl	-27.4	-26.4	19.4
CC(=O)C(C)(O)O + hydrogen, [H][H] → CC(O)C(C)(O)O	-17.9	-8.2	6.0
CC(=O)C(C)(O)O + methane, C → ethane, CC + CC(=O)C(O)O	8.6	7.3	-5.4
CC(=O)C(C)(O)O + chlorine, ClCl → CC(=O)C(O)(O)CCl + hydrogen chloride, Cl	-27.0	-26.4	19.3
CC(=O)C(C)(O)O + chlorine, ClCl → CC(O)(O)C(=O)CCl + hydrogen chloride, Cl	-23.1	-22.6	16.6
CC(=O)C(C)(O)O + methylamine, CN → CN=C(C)C(C)(O)O + water, O	-2.8	-1.7	1.2
CC(=O)C(C)(O)O + methanol, CO → COC(C)(O)C(C)(O)O	-11.9	2.2	-1.6
CC(=O)C(C)(O)O + water, O → CC(O)(O)C(C)(O)O	-8.3	4.3	-3.2
CC(=O)C(C)(O)O + hydrogen cyanide, C#N → CC(O)(O)C(C)(O)C#N	-13.0	-0.9	0.6